Conformers (calculated, gas phase, atoms numbered as in the SMILES, hydrogens last, ±0.1 kcal/mol)

**C/C(=C\CN)P(C)C**

conformer: shape | energy above the lowest (kcal/mol)
1: C2-C3-C4-N5 115°; C3-C4-N5-H15 -54°; C1-C2-P6-C7 -61° | 0.00
2: C2-C3-C4-N5 120°; C3-C4-N5-H15 -55°; C1-C2-P6-C7 -63° | 0.32
3: C2-C3-C4-N5 128°; C3-C4-N5-H15 176°; C1-C2-P6-C7 -63° | 0.37
4: C2-C3-C4-N5 73°; C3-C4-N5-H15 55°; C1-C2-P6-C7 62° | 0.93
5: C2-C3-C4-N5 -117°; C3-C4-N5-H15 -54°; C1-C2-P6-C7 60° | 1.17

**CO[C@H]1CC[C@H](O)[C@@H]1C#Cc1cc([N+](=O)[O-])ccc1Cl**

1: C1-O2-C3-C4 174°; C5-C6-O7-H30 -166°; C12-C13-N14-O15 -2° | 0.00
2: C1-O2-C3-C4 79°; C5-C6-O7-H30 -166°; C12-C13-N14-O15 1° | 0.25
3: C1-O2-C3-C4 174°; C5-C6-O7-H30 -167°; C12-C13-N14-O15 180° | 0.86
4: C1-O2-C3-C4 78°; C5-C6-O7-H30 -167°; C12-C13-N14-O15 -1° | 1.35
5: C1-O2-C3-C4 166°; C5-C6-O7-H30 -61°; C12-C13-N14-O15 -1° | 2.26

**CO[C@H]1CC[C@@H](O)[C@H]1C#Cc1cc([N+](=O)[O-])ccc1Cl**

1: C1-O2-C3-C4 176°; C5-C6-O7-H30 63°; C12-C13-N14-O15 180° | 0.00
2: C1-O2-C3-C4 148°; C5-C6-O7-H30 68°; C12-C13-N14-O15 1°; hydrogen bond O7-H···O2 2.02 Å | 0.06
3: C1-O2-C3-C4 82°; C5-C6-O7-H30 69°; C12-C13-N14-O15 -179°; hydrogen bond O7-H···O2 2.01 Å | 0.22
4: C1-O2-C3-C4 83°; C5-C6-O7-H30 69°; C12-C13-N14-O15 0°; hydrogen bond O7-H···O2 2.02 Å | 0.22
5: C1-O2-C3-C4 83°; C5-C6-O7-H30 69°; C12-C13-N14-O15 180°; hydrogen bond O7-H···O2 2.02 Å | 0.24

**CN(C)COCC(C)(C)C**

1: C1-N2-C4-O5 -64°; N2-C4-O5-C6 180°; C4-O5-C6-C7 177°; O5-C6-C7-C8 -61° | 0.00
2: C1-N2-C4-O5 173°; N2-C4-O5-C6 -69°; C4-O5-C6-C7 178°; O5-C6-C7-C8 179° | 0.42
3: C1-N2-C4-O5 -64°; N2-C4-O5-C6 -178°; C4-O5-C6-C7 120°; O5-C6-C7-C8 178° | 1.56